Isomers, calculated (gas phase, 298.15 K, machine-learned potential, ±1.1 kJ/mol)

C7H7N3O3:

isomer,relative enthalpy (kJ/mol)
O=[N+]([O-])/C(Cc1ccncc1)=N\O,6.8
O=[N+]([O-])/C(Cc1ccncc1)=N/O,0.0

C13H17N5O:

isomer,relative enthalpy (kJ/mol)
C#C[C@@H]1C[C@H](NN)N(CC(=O)c2ccncc2)CN1,4.8
C#C[C@@H]1C[C@@H](NN)N(CC(=O)c2ccncc2)CN1,0.0